Isomers, calculated (gas phase, 298.15 K)

**C3H6BFO3 (±0.4 kcal/mol)**

isomer: ΔH relative to the lowest isomer listed (kcal/mol)
O=C(CCF)B(O)O: 8.1
O=C(CF)CB(O)O: 0.0

**C11H13FN2O (±0.7 kcal/mol)**

O=C(Nc1ccccc1F)[C@@H]1CCCN1: 0.0
CC(C)c1c(C#N)cc(N)c(CF)c1O: 7.4

**C11H15Cl2O3PS2 (±0.3 kcal/mol)**

CSc1cc(O)c([P@@](C)[C@H](Cl)CCl)c(S(C)(=O)=O)c1: 0.0
CSc1cc(O)c([P@@](C)[C@@H](Cl)CCl)c(S(C)(=O)=O)c1: 2.9

**C14H21ClN4 (±0.3 kcal/mol)**

Clc1cncnc1CCC[C@@H]1CN[C@H]2NCC[C@H]2C1: 0.0
Clc1cncnc1CCC[C@@H]1CN[C@@H]2NCC[C@H]2C1: 3.3
Clc1cncnc1CCC[C@@H]1CN[C@@H]2NCC[C@@H]2C1: 0.7
Clc1cncnc1CCC[C@@H]1CN[C@H]2NCC[C@@H]2C1: 2.4